# Geometry and vibrations, calculated (isolated molecules, Å, at the energy minimum)

## CS[C@H]1C[C@H](C(N)=O)C(=O)O1, C6H9NO3S

Harmonic vibrations (cm^-1): 50, 57, 76, 107, 159, 183, 204, 252, 338, 390, 414, 455, 495, 574, 594, 627, 676, 700, 735, 751, 772, 842, 961, 965, 982, 992, 1020, 1042, 1098, 1145, 1190, 1199, 1246, 1279, 1300, 1333, 1357, 1373, 1392, 1476, 1493, 1502, 1634, 1771, 1827, 3053, 3058, 3091, 3116, 3146, 3150, 3160, 3547, 3698
Zero-point energy: 4.218 eV
Entropy at 298.15 K (vibrations below 60 cm^-1 counted as 60): 441.3 J/(mol K)
Rotational constants (GHz): 2.052, 0.589, 0.499

20
CS[C@H]1C[C@H](C(N)=O)C(=O)O1 C6H9NO3S
H 2.1643 -0.5298 -0.6660
H 1.3186 1.6614 -0.1305
O -0.4953 3.2472 0.7018
H -1.9964 1.0903 2.4148
C 1.0831 -0.4255 -0.6510
C 0.5894 1.0173 -0.6179
N -1.8506 2.0172 2.0465
O 0.6491 -1.0073 0.5954
C 1.0005 -2.9414 -1.7242
C -0.6573 0.9107 0.2449
C -0.3998 -0.3217 1.0951
H 0.6119 -3.5893 -2.5053
H -2.0145 2.8140 2.6355
S 0.3626 -1.2896 -2.0540
H 0.3962 1.4121 -1.6108
H 0.6558 -3.2929 -0.7562
C -0.9711 2.1795 1.0323
O -0.9951 -0.6850 2.0713
H -1.5392 0.6793 -0.3583
H 2.0876 -2.9464 -1.7637

## CS[C@H]1C[C@@H](C(N)=O)C(=O)O1, C6H9NO3S

Harmonic vibrations (cm^-1): 45, 54, 76, 108, 160, 176, 206, 274, 315, 352, 426, 441, 496, 584, 594, 618, 632, 688, 733, 740, 831, 844, 956, 980, 982, 991, 1018, 1063, 1106, 1148, 1191, 1212, 1243, 1298, 1302, 1350, 1358, 1366, 1394, 1477, 1493, 1500, 1631, 1771, 1824, 3044, 3051, 3062, 3082, 3144, 3156, 3158, 3542, 3697
Zero-point energy: 4.214 eV
Entropy at 298.15 K (vibrations below 60 cm^-1 counted as 60): 442.6 J/(mol K)
Rotational constants (GHz): 2.049, 0.558, 0.463

20
CS[C@H]1C[C@@H](C(N)=O)C(=O)O1 C6H9NO3S
O -1.3112 -2.1592 0.2751
C -1.2932 0.2898 0.2669
C -2.5160 0.4943 -0.6231
H -0.1161 2.1408 0.3516
C -0.1067 1.1600 -0.1119
H -4.2025 -0.4350 -1.2169
C 3.7109 -0.3923 0.2266
N -3.4256 -0.5043 -0.5843
H -1.6171 0.4852 1.2936
S 2.4959 0.5601 -0.7023
C -0.7154 -1.1166 0.2770
H 4.6516 -0.3101 -0.3118
H 1.3580 0.5270 1.3850
H -3.1350 -1.4093 -0.2475
H 3.8368 0.0178 1.2262
O 0.6272 -1.0549 0.3126
H 3.4160 -1.4362 0.2786
O -2.6528 1.5241 -1.2528
C 1.0804 0.3233 0.3502
H -0.0852 1.2956 -1.1928

## CS[C@H]1C[C@H](C(N)=O)OC1=O, C6H9NO3S

Harmonic vibrations (cm^-1): 42, 59, 78, 118, 154, 163, 191, 246, 283, 322, 363, 413, 487, 542, 615, 635, 695, 700, 734, 738, 792, 859, 918, 978, 989, 1005, 1008, 1056, 1090, 1116, 1192, 1203, 1246, 1260, 1311, 1351, 1360, 1365, 1424, 1472, 1492, 1496, 1617, 1774, 1842, 3052, 3070, 3088, 3115, 3145, 3148, 3158, 3604, 3745
Zero-point energy: 4.211 eV
Entropy at 298.15 K (vibrations below 60 cm^-1 counted as 60): 446.0 J/(mol K)
Rotational constants (GHz): 2.044, 0.599, 0.499

20
CS[C@H]1C[C@H](C(N)=O)OC1=O C6H9NO3S
C -0.4354 -0.7680 0.8478
H -3.3313 -1.8592 -0.8701
N 2.9222 0.9373 1.3933
O -0.9558 -1.4922 1.6438
H 0.5525 0.5215 -2.0464
C 2.3434 1.3273 0.2397
O 0.3890 0.2496 1.2223
H 3.8790 1.1907 1.5559
C 0.6716 -0.0088 -1.1065
C 0.8869 0.9468 0.0689
H 0.3083 1.8619 -0.0552
H 1.5205 -0.6871 -1.1932
S -2.0475 0.1629 -1.1206
H -4.2717 -0.3780 -0.6097
C -0.5642 -0.7762 -0.6614
C -3.3291 -0.8779 -0.4011
H 2.3809 0.4929 2.1107
H -0.6330 -1.7931 -1.0384
O 2.9106 1.9274 -0.6521
H -3.1969 -0.9779 0.6723